**Bonds broken and formed, computed (gas phase, 298.15 K, bond dissociation enthalpies in kcal/mol, ±0.5 kcal/mol)**

OCc1ccns1 + Cl (hydrogen chloride) -> OCCl + c1cnsc1: ΔH 5.3 kcal/mol
  broken: C-C in OCc1ccns1 102.7, Cl-H in Cl (hydrogen chloride) 103.0
  formed: C-Cl in OCCl 83.2, C-H in c1cnsc1 117.2